# Bond lengths and angles (computed, isolated molecules, atoms numbered as in the SMILES, hydrogens last)

## O[C@H](c1ccnnn1)c1ccco1

bond: length (Å)
O1-C2: 1.398
C2-C3: 1.520
C3:C4: 1.387
C4:C5: 1.375
C5:N6: 1.343
N6:N7: 1.312
N7:N8: 1.328
C2-C9: 1.495
C9:C10: 1.353
C10:C11: 1.434
C11:C12: 1.353
C12:O13: 1.365
N8:C3: 1.329
O13:C9: 1.363

angle: value (degrees)
O1-C2-C3: 111.2
O1-C2-C9: 109.0
C3-C2-C9: 111.4
C2-C3-C4: 123.9
C2-C3-N8: 115.1
C4-C3-N8: 121.0
C3-C4-C5: 115.0
C4-C5-N6: 122.6
C5-N6-N7: 119.5
N6-N7-N8: 120.9
N7-N8-C3: 121.0
C2-C9-C10: 132.6
C2-C9-O13: 116.5
C10-C9-O13: 110.8

## O[C@H](c1ccnnn1)c1nnsn1

bond: length (Å)
O1-C2: 1.388
C2-C3: 1.519
C3:C4: 1.385
C4:C5: 1.377
C5:N6: 1.342
N6:N7: 1.314
N7:N8: 1.327
C2-C9: 1.513
C9:N10: 1.368
N10:N11: 1.297
N11:S12: 1.651
S12:N13: 1.616
N8:C3: 1.329
N13:C9: 1.315

angle: value (degrees)
O1-C2-C3: 112.1
O1-C2-C9: 112.4
C3-C2-C9: 108.0
C2-C3-C4: 123.5
C2-C3-N8: 114.9
C4-C3-N8: 121.5
C3-C4-C5: 114.8
C4-C5-N6: 122.4
C5-N6-N7: 119.7
N6-N7-N8: 121.0
N7-N8-C3: 120.6
C2-C9-N10: 118.9
C2-C9-N13: 123.6
N10-C9-N13: 117.4

## O[C@H](c1ccnnn1)n1ncc(C(F)(F)F)n1

bond: length (Å)
O1-C2: 1.371
C2-C3: 1.518
C3:C4: 1.384
C4:C5: 1.377
C5:N6: 1.342
N6:N7: 1.313
N7:N8: 1.327
C2-N9: 1.468
N9:N10: 1.327
N10:C11: 1.333
C11:C12: 1.397
C12-C13: 1.491
C13-F14: 1.338
C13-F15: 1.334
C13-F16: 1.331
C12:N17: 1.331
N8:C3: 1.326
N17:N9: 1.317

angle: value (degrees)
O1-C2-C3: 112.5
O1-C2-N9: 111.7
C3-C2-N9: 107.7
C2-C3-C4: 122.8
C2-C3-N8: 115.3
C4-C3-N8: 121.9
C3-C4-C5: 114.7
C4-C5-N6: 122.3
C5-N6-N7: 119.8
N6-N7-N8: 120.9
N7-N8-C3: 120.5
C2-N9-N10: 121.6
C2-N9-N17: 121.9
N10-N9-N17: 116.3

## O[C@H](c1ccoc1)C1CCCCC1

bond: length (Å)
O1-C2: 1.428
C2-C3: 1.493
C3:C4: 1.438
C4:C5: 1.353
C5:O6: 1.360
O6:C7: 1.360
C2-C8: 1.525
C8-C9: 1.527
C9-C10: 1.525
C10-C11: 1.524
C11-C12: 1.524
C12-C13: 1.525
C7:C3: 1.356
C13-C8: 1.527

angle: value (degrees)
O1-C2-C3: 110.6
O1-C2-C8: 107.1
C3-C2-C8: 112.8
C2-C3-C4: 127.2
C2-C3-C7: 127.3
C4-C3-C7: 105.6
C3-C4-C5: 106.1
C4-C5-O6: 110.9
C5-O6-C7: 106.3
O6-C7-C3: 111.1
C2-C8-C9: 111.0
C2-C8-C13: 111.2
C9-C8-C13: 110.2
C8-C9-C10: 111.4

## O[C@H](c1ccsc1)[C@H]1C[C@H]2CCC[C@@H]2CS1

bond: length (Å)
O1-C2: 1.419
C2-C3: 1.500
C3:C4: 1.425
C4:C5: 1.365
C5:S6: 1.710
S6:C7: 1.709
C2-C8: 1.535
C8-C9: 1.525
C9-C10: 1.518
C10-C11: 1.525
C11-C12: 1.547
C12-C13: 1.548
C13-C14: 1.528
C14-C15: 1.514
C15-S16: 1.811
C7:C3: 1.367
S16-C8: 1.824
C14-C10: 1.526

angle: value (degrees)
O1-C2-C3: 107.5
O1-C2-C8: 110.4
C3-C2-C8: 111.7
C2-C3-C4: 124.3
C2-C3-C7: 123.7
C4-C3-C7: 111.9
C3-C4-C5: 112.7
C4-C5-S6: 111.5
C5-S6-C7: 92.1
S6-C7-C3: 111.8
C2-C8-C9: 114.7
C2-C8-S16: 106.3
C9-C8-S16: 111.3
C8-C9-C10: 111.0

## O[C@H](c1ccsc1)C1CCCCC1

bond: length (Å)
O1-C2: 1.427
C2-C3: 1.500
C3:C4: 1.427
C4:C5: 1.364
C5:S6: 1.712
S6:C7: 1.711
C2-C8: 1.525
C8-C9: 1.527
C9-C10: 1.525
C10-C11: 1.524
C11-C12: 1.524
C12-C13: 1.525
C7:C3: 1.367
C13-C8: 1.527

angle: value (degrees)
O1-C2-C3: 110.6
O1-C2-C8: 107.0
C3-C2-C8: 112.7
C2-C3-C4: 123.7
C2-C3-C7: 124.6
C4-C3-C7: 111.7
C3-C4-C5: 112.6
C4-C5-S6: 111.7
C5-S6-C7: 91.8
S6-C7-C3: 112.1
C2-C8-C9: 111.0
C2-C8-C13: 111.3
C9-C8-C13: 110.3
C8-C9-C10: 111.5